## Electron affinities of radicals (calculated, gas phase, 298.15 K, from a machine-learned potential, ±1.9 kJ/mol)

| radical | anion | electron affinity (kJ/mol) |
| --- | --- | --- |
| CC(O[N+](=O)[O-])C([O])=O | CC(O[N+](=O)[O-])C(=O)[O-] | 397 |
| [C]#CCSCC#C | [C-]#CCSCC#C | 320 |
| CC(=N[O])[N+](=O)[O-] | CC(=N[O-])[N+](=O)[O-] | 264 |
| [C]#Cn1ccc(Cl)c1 | [C-]#Cn1ccc(Cl)c1 | 311 |
| [C]#CCC([SiH3])=NO | [C-]#CCC([SiH3])=NO | 317 |
| [CH2]C(=O)CNC(N)=O | [CH2-]C(=O)CNC(N)=O | 242 |
| CC(=O)[CH]NC(N)=O | CC(=O)[CH-]NC(N)=O | 172 |
| CC(=O)C[N]C(N)=O | CC(=O)C[N-]C(N)=O | 279 |
| CC(=O)CNC([NH])=O | CC(=O)CNC([NH-])=O | 278 |